Conformers, computed (gas phase, atoms numbered as in the SMILES, hydrogens last, machine-learned potential, ±0.1 kcal/mol)

**CO[C@@H]1CN[C@@H]2[C@H](P(C)C)C[C@H](/C(C)=N\O)[C@]21O**

conformer,shape,ΔE (kcal/mol)
1,C1-O2-C3-C4 -77°; C6-C7-P8-C9 178°; C11-C12-C13-C14 -21°; C13-N15-O16-H40 -177°; C12-C17-O18-H41 109°; hydrogen bond O18-H···O2 1.97 Å,0.00
2,C1-O2-C3-C4 -163°; C6-C7-P8-C9 -83°; C11-C12-C13-C14 -31°; C13-N15-O16-H40 -175°; C12-C17-O18-H41 126°; hydrogen bond O18-H···O2 1.94 Å,0.98
3,C1-O2-C3-C4 -72°; C6-C7-P8-C9 180°; C11-C12-C13-C14 -97°; C13-N15-O16-H40 179°; C12-C17-O18-H41 110°; hydrogen bond O18-H···O2 2.02 Å,1.03
4,C1-O2-C3-C4 -180°; C6-C7-P8-C9 179°; C11-C12-C13-C14 -40°; C13-N15-O16-H40 -177°; C12-C17-O18-H41 -75°,1.46
5,C1-O2-C3-C4 -76°; C6-C7-P8-C9 -108°; C11-C12-C13-C14 -22°; C13-N15-O16-H40 -177°; C12-C17-O18-H41 111°; hydrogen bond O18-H···O2 1.96 Å,1.72

**CO[C@@H]1CN[C@H]2[C@@H](P(C)C)C[C@@H](/C(C)=N/O)[C@@]12O**

conformer,shape,ΔE (kcal/mol)
1,C1-O2-C3-C4 -87°; C6-C7-P8-C9 -67°; C11-C12-C13-C14 -166°; C13-N15-O16-H40 177°; C12-C17-O18-H41 99°; hydrogen bond O18-H···O2 1.99 Å,0.00
2,C1-O2-C3-C4 -83°; C6-C7-P8-C9 -167°; C11-C12-C13-C14 -168°; C13-N15-O16-H40 179°; C12-C17-O18-H41 162°; hydrogen bond O18-H···O2 2.02 Å,1.02
3,C1-O2-C3-C4 -151°; C6-C7-P8-C9 -70°; C11-C12-C13-C14 -162°; C13-N15-O16-H40 179°; C12-C17-O18-H41 147°; hydrogen bond O18-H···O2 1.93 Å,1.19
4,C1-O2-C3-C4 40°; C6-C7-P8-C9 -70°; C11-C12-C13-C14 -168°; C13-N15-O16-H40 179°; C12-C17-O18-H41 145°; hydrogen bond O18-H···O2 2.00 Å,2.88
5,C1-O2-C3-C4 -71°; C6-C7-P8-C9 -177°; C11-C12-C13-C14 47°; C13-N15-O16-H40 -180°; C12-C17-O18-H41 84°; hydrogen bond O18-H···O2 2.19 Å,3.73

**CO[C@@H]1CN[C@@H]2OCC[C@H](C(F)F)[C@@H]2C1**

conformer,shape,ΔE (kcal/mol)
1,C1-O2-C3-C4 -157°; C9-C10-C11-F12 149°; O2 on C3 axial; O7 on C6 equatorial; C10 on C14 axial; N5 on C6 axial; C11 on C10 axial; C15 on C14 equatorial,0.00
2,C1-O2-C3-C4 -170°; C9-C10-C11-F12 -59°,0.37
3,C1-O2-C3-C4 -166°; C9-C10-C11-F12 164°,0.87
4,C1-O2-C3-C4 -77°; C9-C10-C11-F12 163°,0.92
5,C1-O2-C3-C4 -74°; C9-C10-C11-F12 148°; O2 on C3 axial; O7 on C6 equatorial; C10 on C14 axial; N5 on C6 axial; C11 on C10 axial; C15 on C14 equatorial,1.51

**CO[C@@H]1CN[C@@H]2OCC[C@H](C(F)F)[C@H]2C1**

conformer,shape,ΔE (kcal/mol)
1,C1-O2-C3-C4 -176°; C9-C10-C11-F12 53°; O2 on C3 axial; O7 on C6 equatorial; C10 on C14 equatorial; N5 on C6 equatorial; C11 on C10 equatorial; C15 on C14 equatorial,0.00
2,C1-O2-C3-C4 -76°; C9-C10-C11-F12 57°; O2 on C3 axial; O7 on C6 equatorial; C10 on C14 equatorial; N5 on C6 equatorial; C11 on C10 equatorial; C15 on C14 equatorial,0.36
3,C1-O2-C3-C4 -59°; C9-C10-C11-F12 57°; O2 on C3 axial; O7 on C6 equatorial; C10 on C14 equatorial; N5 on C6 equatorial; C11 on C10 equatorial; C15 on C14 equatorial,1.07
4,C1-O2-C3-C4 -60°; C9-C10-C11-F12 -76°; O2 on C3 axial; O7 on C6 equatorial; C10 on C14 equatorial; N5 on C6 equatorial; C11 on C10 equatorial; C15 on C14 equatorial,1.93
5,C1-O2-C3-C4 -171°; C9-C10-C11-F12 -76°; O2 on C3 axial; O7 on C6 equatorial; C10 on C14 equatorial; N5 on C6 equatorial; C11 on C10 equatorial; C15 on C14 equatorial,2.23

**CO[C@@H]1CNC[C@@H](C(N)=O)[C@@H]2N[C@@](C)(CO)C[C@H]21**

conformer,shape,ΔE (kcal/mol)
1,C1-O2-C3-C4 -81°; C6-C7-C8-N9 47°; C7-C8-N9-H29 11°; N12-C13-C15-O16 47°; C13-C15-O16-H38 -45°; hydrogen bond O16-H···N12 2.15 Å,0.00
2,C1-O2-C3-C4 -70°; C6-C7-C8-N9 -176°; C7-C8-N9-H29 -175°; N12-C13-C15-O16 -61°; C13-C15-O16-H38 -176°; hydrogen bond N9-H···N12 2.06 Å,0.44
3,C1-O2-C3-C4 -67°; C6-C7-C8-N9 148°; C7-C8-N9-H29 176°; N12-C13-C15-O16 57°; C13-C15-O16-H38 -177°; hydrogen bond N9-H···N12 2.00 Å,0.66
4,C1-O2-C3-C4 -82°; C6-C7-C8-N9 104°; C7-C8-N9-H29 177°; N12-C13-C15-O16 -61°; C13-C15-O16-H38 49°; hydrogen bond N9-H···N12 2.11 Å,0.76
5,C1-O2-C3-C4 -79°; C6-C7-C8-N9 -92°; C7-C8-N9-H29 -18°; N12-C13-C15-O16 -180°; C13-C15-O16-H38 -67°,1.25

**CO[C@@H]1CNC[C@@H](C(N)=O)[C@H]2N[C@@](C)(CO)C[C@@H]21**

conformer,shape,ΔE (kcal/mol)
1,C1-O2-C3-C4 -83°; C6-C7-C8-N9 56°; C7-C8-N9-H29 -20°; N12-C13-C15-O16 54°; C13-C15-O16-H38 -49°; hydrogen bond N9-H···N5 2.08 Å; hydrogen bond O16-H···N12 2.24 Å,0.00
2,C1-O2-C3-C4 -82°; C6-C7-C8-N9 173°; C7-C8-N9-H29 165°; N12-C13-C15-O16 66°; C13-C15-O16-H38 -64°; hydrogen bond N5-H···O10 2.23 Å; hydrogen bond N9-H···N12 2.05 Å,0.89
3,C1-O2-C3-C4 -81°; C6-C7-C8-N9 -140°; C7-C8-N9-H29 -169°; N12-C13-C15-O16 56°; C13-C15-O16-H38 -176°; hydrogen bond N12-H···O16 2.21 Å,2.98
4,C1-O2-C3-C4 -84°; C6-C7-C8-N9 -123°; C7-C8-N9-H29 -179°; N12-C13-C15-O16 -43°; C13-C15-O16-H38 105°; hydrogen bond O16-H···O10 2.07 Å,3.22
5,C1-O2-C3-C4 -82°; C6-C7-C8-N9 -78°; C7-C8-N9-H29 -19°; N12-C13-C15-O16 -51°; C13-C15-O16-H38 54°; hydrogen bond O16-H···N12 2.26 Å,4.76